**Reaction thermochemistry (computed, gas phase, 298.15 K, ±3 kJ/mol)**

reaction,ΔH (kJ/mol)
Cn1nnc(C(=O)F)n1 + methane (C) → Cc1nnn(C)n1 + O=CF,1.3
Cn1nnc(C(=O)F)n1 + chlorine (ClCl) → O=C(F)c1nnn(CCl)n1 + hydrogen chloride (Cl),-96.8
Cn1nnc(CCO)n1 + chlorine (ClCl) → OCCc1nnn(CCl)n1 + hydrogen chloride (Cl),-101.2
Cn1nnc(CCO)n1 + methane (C) → CCc1nnn(C)n1 + methanol (CO),32.4
Cn1nnc(NN)n1 + chlorine (ClCl) → NNc1nnn(CCl)n1 + hydrogen chloride (Cl),-103.9
Cn1nnc(O)c1Cl + chlorine (ClCl) → Oc1nnn(CCl)c1Cl + hydrogen chloride (Cl),-105.9
Cn1nnnc1P(C)C + chlorine (ClCl) → CP(C)c1nnnn1CCl + hydrogen chloride (Cl),-110.3
Cn1nnnc1P(C)C + chlorine (ClCl) → Cn1nnnc1P(C)CCl + hydrogen chloride (Cl),-108.3
Cn1nnnc1S + chlorine (ClCl) → Sc1nnnn1CCl + hydrogen chloride (Cl),-104.7
Cn1nnnc1[N+](=O)[O-] + 3 hydrogen ([H][H]) → Cn1nnnc1N + 2 water (O),-520.7
Cn1nnnc1[N+](=O)[O-] + chlorine (ClCl) → O=[N+]([O-])c1nnnn1CCl + hydrogen chloride (Cl),-97.8
FC(F)(F)C1CCCS1 + hydrogen peroxide (OO) → O=S1CCCC1C(F)(F)F + water (O),-207.2
FC(F)(F)C1CCCS1 + chlorine (ClCl) → FC(F)(F)C1SCCC1Cl + hydrogen chloride (Cl),-120.1